## Calculated effects of one substituent (gas phase, 298.15 K, from a machine-learned potential, ±0.02 eV)

### Bond dissociation enthalpy

substituent: molecule; product; bond dissociation enthalpy (eV)
- methoxycarbonyl: COC(=O)COC(=O)c1cccc(S(C)(=O)=O)c1; COC(=O)COC(=O)c1cc[c]c(S(C)(=O)=O)c1 + [H]; 4.956
- aminomethyl: CS(=O)(=O)c1cccc(C(=O)OCCN)c1; CS(=O)(=O)c1[c]ccc(C(=O)OCCN)c1 + [H]; 4.966
- cyclopropyl: CS(=O)(=O)c1cccc(C(=O)OCC2CC2)c1; CS(=O)(=O)c1[c]ccc(C(=O)OCC2CC2)c1 + [H]; 4.968
- amino: CS(=O)(=O)c1cccc(C(=O)OCN)c1; CS(=O)(=O)c1[c]ccc(C(=O)OCN)c1 + [H]; 4.968
- isopropyl: CC(C)COC(=O)c1cccc(S(C)(=O)=O)c1; CC(C)COC(=O)c1cc[c]c(S(C)(=O)=O)c1 + [H]; 4.969
- tert-butyl: CC(C)(C)COC(=O)c1cccc(S(C)(=O)=O)c1; CC(C)(C)COC(=O)c1cc[c]c(S(C)(=O)=O)c1 + [H]; 4.969
- dimethylamino: CN(C)COC(=O)c1cccc(S(C)(=O)=O)c1; CN(C)COC(=O)c1cc[c]c(S(C)(=O)=O)c1 + [H]; 4.969
- vinyl: C=CCOC(=O)c1cccc(S(C)(=O)=O)c1; C=CCOC(=O)c1cc[c]c(S(C)(=O)=O)c1 + [H]; 4.970
- methyl: CCOC(=O)c1cccc(S(C)(=O)=O)c1; CCOC(=O)c1cc[c]c(S(C)(=O)=O)c1 + [H]; 4.970
- H: COC(=O)c1cccc(S(C)(=O)=O)c1; COC(=O)c1cc[c]c(S(C)(=O)=O)c1 + [H]; 4.970
- methylthio: CSCOC(=O)c1cccc(S(C)(=O)=O)c1; CSCOC(=O)c1cc[c]c(S(C)(=O)=O)c1 + [H]; 4.972
- hydroxymethyl: CS(=O)(=O)c1cccc(C(=O)OCCO)c1; CS(=O)(=O)c1[c]ccc(C(=O)OCCO)c1 + [H]; 4.972
- formyl: CS(=O)(=O)c1cccc(C(=O)OCC=O)c1; CS(=O)(=O)c1[c]ccc(C(=O)OCC=O)c1 + [H]; 4.973
- acetyl: CC(=O)COC(=O)c1cccc(S(C)(=O)=O)c1; CC(=O)COC(=O)c1cc[c]c(S(C)(=O)=O)c1 + [H]; 4.973
- methoxy: COCOC(=O)c1cccc(S(C)(=O)=O)c1; COCOC(=O)c1cc[c]c(S(C)(=O)=O)c1 + [H]; 4.973
- carbamoyl: CS(=O)(=O)c1cccc(C(=O)OCC(N)=O)c1; CS(=O)(=O)c1[c]ccc(C(=O)OCC(N)=O)c1 + [H]; 4.974
- mercapto: CS(=O)(=O)c1cccc(C(=O)OCS)c1; CS(=O)(=O)c1[c]ccc(C(=O)OCS)c1 + [H]; 4.974
- methylsulfonyl: CS(=O)(=O)COC(=O)c1cccc(S(C)(=O)=O)c1; CS(=O)(=O)COC(=O)c1cc[c]c(S(C)(=O)=O)c1 + [H]; 4.974
- carboxy: CS(=O)(=O)c1cccc(C(=O)OCC(=O)O)c1; CS(=O)(=O)c1[c]ccc(C(=O)OCC(=O)O)c1 + [H]; 4.974
- ethynyl: C#CCOC(=O)c1cccc(S(C)(=O)=O)c1; C#CCOC(=O)c1cc[c]c(S(C)(=O)=O)c1 + [H]; 4.975
- hydroxy: CS(=O)(=O)c1cccc(C(=O)OCO)c1; CS(=O)(=O)c1[c]ccc(C(=O)OCO)c1 + [H]; 4.975
- fluoro: CS(=O)(=O)c1cccc(C(=O)OCF)c1; CS(=O)(=O)c1[c]ccc(C(=O)OCF)c1 + [H]; 4.975
- acetoxy: CC(=O)OCOC(=O)c1cccc(S(C)(=O)=O)c1; CC(=O)OCOC(=O)c1cc[c]c(S(C)(=O)=O)c1 + [H]; 4.975
- chloro: CS(=O)(=O)c1cccc(C(=O)OCCl)c1; CS(=O)(=O)c1[c]ccc(C(=O)OCCl)c1 + [H]; 4.976
- bromo: CS(=O)(=O)c1cccc(C(=O)OCBr)c1; CS(=O)(=O)c1[c]ccc(C(=O)OCBr)c1 + [H]; 4.976
- cyano: CS(=O)(=O)c1cccc(C(=O)OCC#N)c1; CS(=O)(=O)c1[c]ccc(C(=O)OCC#N)c1 + [H]; 4.976
- trifluoromethyl: CS(=O)(=O)c1cccc(C(=O)OCC(F)(F)F)c1; CS(=O)(=O)c1[c]ccc(C(=O)OCC(F)(F)F)c1 + [H]; 4.978
- nitro: CS(=O)(=O)c1cccc(C(=O)OC[N+](=O)[O-])c1; CS(=O)(=O)c1[c]ccc(C(=O)OC[N+](=O)[O-])c1 + [H]; 4.978
- acetamido: CC(=O)NCOC(=O)c1cccc(S(C)(=O)=O)c1; CC(=O)NCOC(=O)c1cc[c]c(S(C)(=O)=O)c1 + [H]; 4.978
- ethyl: CCCOC(=O)c1cccc(S(C)(=O)=O)c1; CCCOC(=O)c1cc[c]c(S(C)(=O)=O)c1 + [H]; 4.980

- vinyl: C=CC(C)CCNC(C)=O; C=C[C](C)CCNC(C)=O + [H]; 3.604
- formyl: CC(=O)NCCC(C)C=O; C[C](C=O)CCNC(C)=O + [H]; 3.676
- ethynyl: C#CC(C)CCNC(C)=O; C#C[C](C)CCNC(C)=O + [H]; 3.731
- phenyl: CC(=O)NCCC(C)c1ccccc1; C[C](CCNC(C)=O)c1ccccc1 + [H]; 3.759
- acetyl: CC(=O)NCCC(C)C(C)=O; C[C](CCNC(C)=O)C(C)=O + [H]; 3.840
- cyano: CC(=O)NCCC(C)C#N; C[C](C#N)CCNC(C)=O + [H]; 3.857
- carboxy: CC(=O)NCCC(C)C(=O)O; C[C](CCNC(C)=O)C(=O)O + [H]; 3.864
- methoxycarbonyl: COC(=O)C(C)CCNC(C)=O; COC(=O)[C](C)CCNC(C)=O + [H]; 3.902
- amino: CC(=O)NCCC(C)N; C[C](N)CCNC(C)=O + [H]; 3.934
- mercapto: CC(=O)NCCC(C)S; C[C](S)CCNC(C)=O + [H]; 3.994
- dimethylamino: CC(=O)NCCC(C)N(C)C; C[C](CCNC(C)=O)N(C)C + [H]; 3.999
- methylthio: CSC(C)CCNC(C)=O; CS[C](C)CCNC(C)=O + [H]; 4.006
- nitro: CC(=O)NCCC(C)[N+](=O)[O-]; C[C](CCNC(C)=O)[N+](=O)[O-] + [H]; 4.013
- carbamoyl: CC(=O)NCCC(C)C(N)=O; C[C](CCNC(C)=O)C(N)=O + [H]; 4.013
- hydroxy: CC(=O)NCCC(C)O; C[C](O)CCNC(C)=O + [H]; 4.082
- cyclopropyl: CC(=O)NCCC(C)C1CC1; C[C](CCNC(C)=O)C1CC1 + [H]; 4.121
- aminomethyl: CC(=O)NCCC(C)CN; C[C](CN)CCNC(C)=O + [H]; 4.132
- methoxy: COC(C)CCNC(C)=O; CO[C](C)CCNC(C)=O + [H]; 4.143
- hydroxymethyl: CC(=O)NCCC(C)CO; C[C](CO)CCNC(C)=O + [H]; 4.145
- tert-butyl: CC(=O)NCCC(C)C(C)(C)C; C[C](CCNC(C)=O)C(C)(C)C + [H]; 4.148
- isopropyl: CC(=O)NCCC(C)C(C)C; C[C](CCNC(C)=O)C(C)C + [H]; 4.160
- acetamido: CC(=O)NCCC(C)NC(C)=O; C[C](CCNC(C)=O)NC(C)=O + [H]; 4.162
- ethyl: CCC(C)CCNC(C)=O; CC[C](C)CCNC(C)=O + [H]; 4.166
- chloro: CC(=O)NCCC(C)Cl; C[C](Cl)CCNC(C)=O + [H]; 4.181
- benzyl: CC(=O)NCCC(C)Cc1ccccc1; C[C](CCNC(C)=O)Cc1ccccc1 + [H]; 4.190
- methylsulfonyl: CC(=O)NCCC(C)S(C)(=O)=O; C[C](CCNC(C)=O)S(C)(=O)=O + [H]; 4.199
- methyl: CC(=O)NCCC(C)C; C[C](C)CCNC(C)=O + [H]; 4.209
- bromo: CC(=O)NCCC(C)Br; C[C](Br)CCNC(C)=O + [H]; 4.224
- trifluoromethyl: CC(=O)NCCC(C)C(F)(F)F; C[C](CCNC(C)=O)C(F)(F)F + [H]; 4.242
- fluoro: CC(=O)NCCC(C)F; C[C](F)CCNC(C)=O + [H]; 4.259
- H: CCCCNC(C)=O; C[CH]CCNC(C)=O + [H]; 4.280
- acetoxy: CC(=O)NCCC(C)OC(C)=O; C[C](CCNC(C)=O)OC(C)=O + [H]; 4.335

### Deprotonation enthalpy

substituent: molecule; product; deprotonation enthalpy (eV)
- trifluoromethyl: O=CCC(O)C(F)(F)F; O=C[CH-]C(O)C(F)(F)F; 14.874
- acetyl: CC(=O)C(O)CC=O; CC(=O)C(O)[CH-]C=O; 14.937
- acetamido: CC(=O)NC(O)CC=O; CC(=O)NC(O)[CH-]C=O; 14.946
- difluoromethyl: O=CCC(O)C(F)F; O=C[CH-]C(O)C(F)F; 14.974
- 4-pyridyl: O=CCC(O)c1ccncc1; O=C[CH-]C(O)c1ccncc1; 15.007
- 2-thienyl: O=CCC(O)c1cccs1; O=C[CH-]C(O)c1cccs1; 15.145
- fluoromethyl: O=CCC(O)CF; O=C[CH-]C(O)CF; 15.179
- ethynyl: C#CC(O)CC=O; C#CC(O)[CH-]C=O; 15.196
- phenyl: O=CCC(O)c1ccccc1; O=C[CH-]C(O)c1ccccc1; 15.206
- 4-methoxyphenyl: COc1ccc(C(O)CC=O)cc1; COc1ccc(C(O)[CH-]C=O)cc1; 15.237
- benzyl: O=CCC(O)Cc1ccccc1; O=C[CH-]C(O)Cc1ccccc1; 15.257
- amino: NC(O)CC=O; NC(O)[CH-]C=O; 15.277
- 4-aminophenyl: Nc1ccc(C(O)CC=O)cc1; Nc1ccc(C(O)[CH-]C=O)cc1; 15.282
- allyl: C=CCC(O)CC=O; C=CCC(O)[CH-]C=O; 15.293
- isopropenyl: C=C(C)C(O)CC=O; C=C(C)C(O)[CH-]C=O; 15.294
- propynyl: CC#CC(O)CC=O; CC#CC(O)[CH-]C=O; 15.311
- cyclobutyl: O=CCC(O)C1CCC1; O=C[CH-]C(O)C1CCC1; 15.321
- cyclopropyl: O=CCC(O)C1CC1; O=C[CH-]C(O)C1CC1; 15.343
- ethyl: CCC(O)CC=O; CCC(O)[CH-]C=O; 15.377
- H: O=CCCO; O=C[CH-]CO; 15.452